Relaxed molecules: computed positions (Å); atoms in the order of the SMILES, hydrogens last

{"atoms": ["N", "C", "C", "O", "N", "C", "C", "F", "F", "F", "H", "H", "H", "H", "H"],
 "positions": [[1.839, -2.066, 1.467], [1.516, -1.041, 0.506], [0.298, -0.204, 0.834], [-0.334, -0.283, 1.856], [0.005, 0.768, -0.167], [-1.184, 0.791, -0.593], [-1.605, 1.806, -1.627], [-2.023, 1.174, -2.73], [-0.636, 2.636, -1.964], [-2.633, 2.519, -1.159], [1.08, -2.73, 1.537], [1.931, -1.656, 2.387], [2.352, -0.349, 0.395], [1.367, -1.482, -0.481], [-1.972, 0.115, -0.259]]}

Bonds of each atom but hydrogen, with their lengths:
N1: C2 1.442, H11 1.011, H12 1.011
C2: N1 1.442, C3 1.514, H13 1.091, H14 1.091
C3: C2 1.514, O4 1.204, N5 1.426
O4: C3 1.204
N5: C3 1.426, C6 1.263
C6: N5 1.263, C7 1.509, H15 1.091
C7: C6 1.509, F8 1.338, F9 1.320, F10 1.336
F8: C7 1.338
F9: C7 1.320
F10: C7 1.336

Double bonds: C3=O4, N5=C6

SMILES: NCC(=O)/N=C/C(F)(F)F


{"atoms": ["C", "C", "C", "C", "C", "C", "C", "C", "C", "C", "C", "H", "H", "H", "H", "H", "H", "H", "H", "H", "H", "H", "H", "H", "H", "H", "H"],
 "positions": [[-2.836, 2.977, 1.499], [-1.654, 2.123, 1.41], [-0.673, 1.423, 1.336], [0.48, 0.542, 1.258], [0.803, -0.392, 2.453], [1.237, -1.465, 1.433], [0.399, -0.727, 0.364], [0.902, -0.644, -1.047], [0.059, 0.108, -2.104], [0.479, -0.964, -3.133], [0.814, -1.898, -1.949], [-3.553, 2.571, 2.21], [-3.328, 3.057, 0.53], [-2.566, 3.98, 1.825], [1.372, 1.109, 0.985], [1.533, -0.04, 3.178], [-0.113, -0.676, 2.967], [2.301, -1.392, 1.207], [0.988, -2.502, 1.647], [-0.629, -1.1, 0.377], [1.927, -0.26, -1.052], [-1.004, 0.031, -1.866], [0.3, 1.149, -2.309], [-0.263, -1.3, -3.853], [1.382, -0.667, -3.666], [-0.049, -2.505, -1.673], [1.691, -2.538, -2.027]]}

Bonds of each atom but hydrogen, with their lengths:
C1: C2 1.461, H12 1.088, H13 1.090, H14 1.089
C2: C1 1.461, C3 1.207
C3: C2 1.207, C4 1.453
C4: C3 1.453, C5 1.551, C7 1.554, H15 1.092
C5: C4 1.551, C6 1.543, H16 1.087, H17 1.088
C6: C5 1.543, C7 1.546, H18 1.090, H19 1.088
C7: C4 1.554, C6 1.546, C8 1.500, H20 1.094
C8: C7 1.500, C9 1.547, C11 1.547, H21 1.095
C9: C8 1.547, C10 1.544, H22 1.092, H23 1.088
C10: C9 1.544, C11 1.545, H24 1.087, H25 1.090
C11: C8 1.547, C10 1.545, H26 1.091, H27 1.088

Triple bond: C2#C3

SMILES: CC#C[C@H]1CC[C@@H]1C1CCC1


{"atoms": ["O", "B", "O", "N", "C", "C", "C", "C", "C", "C", "C", "C", "F", "F", "F", "C", "C", "H", "H", "H", "H", "H", "H", "H", "H", "H"],
 "positions": [[1.195, 5.609, -0.315], [0.445, 5.12, -1.343], [-0.141, 5.989, -2.214], [0.287, 3.683, -1.531], [0.269, 2.921, -0.507], [0.143, 1.477, -0.621], [0.103, 0.697, 0.471], [-0.021, -0.76, 0.503], [-0.159, -1.395, 1.741], [-0.288, -2.774, 1.828], [-0.276, -3.537, 0.667], [-0.464, -5.022, 0.756], [0.066, -5.658, -0.293], [-1.765, -5.351, 0.795], [0.095, -5.53, 1.859], [-0.135, -2.924, -0.575], [-0.008, -1.547, -0.654], [1.234, 6.566, -0.329], [-0.605, 5.52, -2.908], [0.347, 3.314, 0.515], [0.08, 1.081, -1.627], [0.159, 1.182, 1.441], [-0.165, -0.798, 2.643], [-0.391, -3.253, 2.79], [-0.117, -3.524, -1.472], [0.112, -1.084, -1.623]]}

Bonds of each atom but hydrogen, with their lengths:
O1: B2 1.363, H18 0.958
B2: O1 1.363, O3 1.363, N4 1.458
O3: B2 1.363, H19 0.958
N4: B2 1.458, C5 1.277
C5: N4 1.277, C6 1.454, H20 1.098
C6: C5 1.454, C7 1.343, H21 1.083
C7: C6 1.343, C8 1.463, H22 1.086
C8: C7 1.463, C9 1.398, C17 1.399
C9: C8 1.398, C10 1.388, H23 1.082
C10: C9 1.388, C11 1.389, H24 1.080
C11: C10 1.389, C12 1.499, C16 1.392
C12: C11 1.499, F13 1.336, F14 1.343, F15 1.337
F13: C12 1.336
F14: C12 1.343
F15: C12 1.337
C16: C11 1.392, C17 1.385, H25 1.079
C17: C8 1.399, C16 1.385, H26 1.081

Double bonds: N4=C5, C6=C7
Aromatic bonds: C8:C9, C8:C17, C9:C10, C10:C11, C11:C16, C16:C17

SMILES: OB(O)/N=C/C=C/c1ccc(C(F)(F)F)cc1


{"atoms": ["C", "C", "C", "C", "C", "C", "N", "C", "C", "O", "C", "C", "C", "C", "C", "C", "H", "H", "H", "H", "H", "H", "H", "H", "H", "H", "H", "H", "H", "H", "H", "H", "H"],
 "positions": [[-2.449, -0.502, -1.517], [-2.747, 0.658, -0.932], [-2.934, 0.82, 0.544], [-1.661, 1.373, 1.228], [-1.32, 2.738, 0.7], [-0.123, 3.117, 0.26], [-0.539, 0.461, 1.103], [-0.571, -0.683, 1.881], [-0.136, -1.888, 1.497], [0.233, -2.145, 0.188], [1.449, -1.696, -0.264], [1.747, -2.006, -1.591], [2.95, -1.586, -2.138], [3.858, -0.858, -1.374], [3.548, -0.554, -0.057], [2.343, -0.966, 0.51], [-2.285, -0.567, -2.584], [-2.356, -1.415, -0.943], [-2.809, 1.555, -1.537], [-3.766, 1.495, 0.753], [-3.166, -0.146, 0.997], [-1.88, 1.464, 2.296], [-2.145, 3.441, 0.682], [0.037, 4.119, -0.11], [0.72, 2.44, 0.272], [-0.33, 0.26, 0.133], [-0.914, -0.556, 2.9], [-0.097, -2.736, 2.163], [1.03, -2.572, -2.167], [3.177, -1.829, -3.167], [4.795, -0.532, -1.804], [4.243, 0.014, 0.546], [2.097, -0.716, 1.531]]}

Bonds of each atom but hydrogen, with their lengths:
C1: C2 1.333, H17 1.081, H18 1.082
C2: C1 1.333, C3 1.497, H19 1.084
C3: C2 1.497, C4 1.547, H20 1.092, H21 1.092
C4: C3 1.547, C5 1.503, N7 1.451, H22 1.094
C5: C4 1.503, C6 1.330, H23 1.084
C6: C5 1.330, H24 1.080, H25 1.081
N7: C4 1.451, C8 1.384, H26 1.012
C8: N7 1.384, C9 1.337, H27 1.083
C9: C8 1.337, O10 1.384, H28 1.079
O10: C9 1.384, C11 1.373
C11: O10 1.373, C12 1.395, C16 1.390
C12: C11 1.395, C13 1.387, H29 1.080
C13: C12 1.387, C14 1.392, H30 1.081
C14: C13 1.392, C15 1.387, H31 1.081
C15: C14 1.387, C16 1.394, H32 1.081
C16: C11 1.390, C15 1.394, H33 1.080

Double bonds: C1=C2, C5=C6, C8=C9
Aromatic bonds: C11:C12, C11:C16, C12:C13, C13:C14, C14:C15, C15:C16

SMILES: C=CC[C@H](C=C)N/C=C\Oc1ccccc1


{"atoms": ["C", "C", "C", "C", "C", "C", "C", "C", "N", "C", "C", "S", "C", "O", "H", "H", "H", "H", "H", "H", "H", "H", "H", "H", "H"],
 "positions": [[3.572, 0.738, 0.481], [2.544, -0.035, 0.139], [1.283, 0.498, -0.467], [0.04, 0.1, 0.268], [-0.855, 1.083, 0.694], [-2.026, 0.743, 1.355], [-2.317, -0.602, 1.586], [-3.527, -0.962, 2.267], [-4.507, -1.246, 2.815], [-1.432, -1.595, 1.16], [-0.259, -1.244, 0.507], [1.268, -0.094, -2.224], [-0.337, 0.561, -2.691], [1.124, -1.569, -2.188], [4.47, 0.316, 0.91], [3.541, 1.811, 0.345], [2.594, -1.108, 0.279], [1.346, 1.586, -0.55], [-0.629, 2.126, 0.515], [-2.712, 1.506, 1.69], [-1.669, -2.633, 1.339], [0.412, -2.014, 0.159], [-0.47, 0.311, -3.74], [-0.343, 1.642, -2.56], [-1.108, 0.085, -2.088]]}

Bonds of each atom but hydrogen, with their lengths:
C1: C2 1.331, H15 1.081, H16 1.082
C2: C1 1.331, C3 1.497, H17 1.083
C3: C2 1.497, C4 1.498, S12 1.854, H18 1.093
C4: C3 1.498, C5 1.396, C11 1.397
C5: C4 1.396, C6 1.387, H19 1.082
C6: C5 1.387, C7 1.395, H20 1.079
C7: C6 1.395, C8 1.434, C10 1.397
C8: C7 1.434, N9 1.158
N9: C8 1.158
C10: C7 1.397, C11 1.388, H21 1.080
C11: C4 1.397, C10 1.388, H22 1.079
S12: C3 1.854, C13 1.795, O14 1.482
C13: S12 1.795, H23 1.087, H24 1.089, H25 1.088
O14: S12 1.482

Double bonds: C1=C2, S12=O14
Triple bond: C8#N9
Aromatic bonds: C4:C5, C4:C11, C5:C6, C6:C7, C7:C10, C10:C11

SMILES: C=C[C@H](c1ccc(C#N)cc1)[S@](C)=O


{"atoms": ["N", "C", "C", "C", "C", "C", "C", "C", "N", "C", "C", "H", "H", "H", "H", "H", "H", "H", "H", "H", "H"],
 "positions": [[2.847, -2.308, 0.71], [1.611, -1.68, 1.15], [1.426, -0.268, 0.737], [1.82, 0.799, 0.121], [0.454, 0.887, 0.753], [-0.782, 0.838, -0.072], [-0.814, 0.251, -1.337], [-2.009, 0.224, -2.042], [-3.16, 0.731, -1.589], [-3.121, 1.295, -0.379], [-1.976, 1.372, 0.404], [3.642, -1.792, 1.06], [2.907, -2.283, -0.3], [1.554, -1.735, 2.239], [0.765, -2.26, 0.778], [2.538, 1.329, -0.474], [0.339, 1.455, 1.674], [0.08, -0.177, -1.769], [-2.047, -0.227, -3.025], [-4.055, 1.706, -0.017], [-2.017, 1.844, 1.377]]}

Bonds of each atom but hydrogen, with their lengths:
N1: C2 1.455, H12 1.010, H13 1.012
C2: N1 1.455, C3 1.483, H14 1.092, H15 1.091
C3: C2 1.483, C4 1.294, C5 1.510
C4: C3 1.294, C5 1.508, H16 1.073
C5: C3 1.510, C4 1.508, C6 1.487, H17 1.088
C6: C5 1.487, C7 1.395, C11 1.392
C7: C6 1.395, C8 1.388, H18 1.081
C8: C7 1.388, N9 1.337, H19 1.082
N9: C8 1.337, C10 1.336
C10: N9 1.336, C11 1.389, H20 1.083
C11: C6 1.392, C10 1.389, H21 1.082

Double bond: C3=C4
Aromatic bonds: C6:C7, C6:C11, C7:C8, C8:N9, N9:C10, C10:C11

SMILES: NCC1=C[C@H]1c1ccncc1